**Computed bonds broken and formed (gas phase, 298.15 K, bond dissociation enthalpies in kcal/mol, ±0.5 kcal/mol)**

C=CC(N)C(=O)OC + bromine, BrBr → C=CC(N)C(=O)OCBr + hydrogen bromide, Br; broken C-H in C=CC(N)C(=O)OC 100.2, Br-Br in bromine, BrBr 46.0; formed C-Br in C=CC(N)C(=O)OCBr 67.8, H-Br in hydrogen bromide, Br 87.2; ΔH 146.2 - 155.0 = -8.8 kcal/mol

C=CC(N)C(=O)OCC + hydrogen peroxide, OO → water, O + C=C(O)C(N)C(=O)OCC; broken H-C in C=CC(N)C(=O)OCC 109.8, O-O in hydrogen peroxide, OO 50.1; formed H-O in water, O 118.6, C-O in C=C(O)C(N)C(=O)OCC 112.1; ΔH 159.9 - 230.7 = -70.8 kcal/mol

C=CCOC(=O)C(C)N + hydrogen peroxide, OO → vinyl alcohol, C=CO + CC(N)C(=O)OCO; broken C-C in C=CCOC(=O)C(C)N 99.6, O-O in hydrogen peroxide, OO 50.1; formed C-O in vinyl alcohol, C=CO 109.7, C-O in CC(N)C(=O)OCO 100.7; ΔH 149.7 - 210.4 = -60.7 kcal/mol